**Bond lengths and angles of CC(C)(C)CCCCC1CC1, calculated (gas phase, atoms numbered as in the SMILES, hydrogens last)**

bond: length (Å)
C1-C2: 1.527
C2-C3: 1.527
C2-C4: 1.527
C2-C5: 1.535
C5-C6: 1.523
C6-C7: 1.523
C7-C8: 1.523
C8-C9: 1.505
C9-C10: 1.500
C10-C11: 1.507
C11-C9: 1.501

angle: value (degrees)
C1-C2-C3: 109.6
C1-C2-C4: 108.9
C1-C2-C5: 110.8
C3-C2-C4: 108.9
C3-C2-C5: 110.8
C4-C2-C5: 107.9
C2-C5-C6: 116.7
C5-C6-C7: 112.0
C6-C7-C8: 113.1
C7-C8-C9: 112.7
C8-C9-C10: 120.0
C8-C9-C11: 119.1
C10-C9-C11: 60.3
C9-C10-C11: 59.9